**Geometry and vibrations (calculated, isolated molecules, Å, at the energy minimum)**

Nc1c(NC(=O)c2cccc3ccccc23)ncc2c1CCSC2, C19H17N3OS:

41
C19H17N3OS
C 0.3016 -1.2663 -3.9127
H 1.0094 -1.4224 6.1712
H -0.8921 1.9932 2.2420
C 0.1384 0.0489 4.8579
C -1.2124 1.9075 5.6236
C 0.6914 -2.2322 -2.9904
N 0.6543 -2.0496 -1.6748
H -0.2558 2.0019 -3.9969
C 1.4750 -1.8355 4.1308
C -0.4749 0.7872 5.9002
H -1.0685 1.9933 -2.1625
C -0.3745 0.8837 -5.8062
N 0.1323 -0.8552 0.1984
H 2.0585 -2.7178 4.3510
C -0.2754 0.1416 -2.0408
C 0.4239 -1.5927 -5.3774
H 0.6864 1.0504 -6.0006
H -1.6774 2.4642 6.4248
H 1.7905 -1.9901 2.0025
C 0.8961 -1.1147 5.1400
C 0.2012 -0.8899 -1.2167
C -1.3672 2.3371 4.2883
C -0.1854 -0.0504 -3.4326
H 0.0703 -1.7785 0.5973
S -0.8032 -0.7612 -6.4007
C 0.5929 -0.2929 2.4806
C -0.7823 1.6471 3.2576
C -0.0124 0.4833 3.5137
C 0.5030 0.1390 1.0492
H 1.4153 -1.3267 -5.7507
H -1.7725 1.1374 -4.2009
H -1.9509 3.2218 4.0767
H -0.3513 0.4450 6.9193
O 0.7508 1.2853 0.6955
H -0.9401 1.6000 -6.3987
H 1.0441 -3.1983 -3.3304
H 0.2927 -2.6631 -5.5279
H -0.4506 1.5880 -0.6595
N -0.9046 1.2523 -1.5032
C -0.6895 1.0525 -4.3291
C 1.3132 -1.4234 2.7920

Vibrational wavenumbers, cm⁻¹: 19, 27, 36, 68, 90, 112, 134, 159, 168, 175, 196, 247, 270, 286, 291, 317, 352, 376, 383, 403, 425, 431, 447, 474, 493, 511, 518, 544, 548, 580, 602, 606, 633, 652, 656, 675, 720, 738, 746, 754, 771, 784, 796, 805, 808, 821, 823, 852, 880, 890, 902, 925, 932, 941, 976, 993, 1002, 1002, 1030, 1042, 1049, 1090, 1109, 1162, 1163, 1168, 1184, 1202, 1207, 1222, 1237, 1238, 1242, 1266, 1279, 1289, 1311, 1328, 1332, 1338, 1371, 1387, 1408, 1428, 1459, 1472, 1473, 1476, 1482, 1495, 1503, 1542, 1555, 1608, 1626, 1636, 1640, 1668, 1677, 1724, 3002, 3032, 3039, 3052, 3106, 3116, 3166, 3172, 3176, 3180, 3190, 3204, 3205, 3227, 3442, 3604, 3646
Zero-point energy: 205.1 kcal/mol
Entropy at 298.15 K (vibrations below 60 cm^-1 counted as 60): 592.8 J/(mol K)
Rotational constants (GHz): 0.694, 0.090, 0.081

C#CCC[C@H](Br)CC#C, C8H9Br:

18
C8H9Br
H -0.8156 0.6845 -0.7322
H -3.9254 -0.9522 0.7247
C 0.9895 2.0339 0.8133
H 0.8639 2.4312 -1.2360
C -1.8403 -1.5763 0.0916
H 2.1656 1.3479 -0.7742
C -2.9464 -1.2378 0.4298
C 0.5018 -0.8160 -0.0479
H -0.4595 -2.2293 -1.3536
H 0.5214 -0.5541 1.0073
C 1.1236 1.6024 -0.5771
H -0.1737 -2.8319 0.2703
H 0.7520 2.6494 2.9819
C 0.8591 2.3540 1.9680
Br 2.3008 -1.4995 -0.4175
C 0.2274 0.4061 -0.8990
H 0.3385 0.1431 -1.9521
C -0.4825 -1.9554 -0.2975

Vibrational wavenumbers, cm⁻¹: 34, 75, 85, 137, 170, 231, 240, 329, 337, 352, 371, 466, 562, 645, 648, 656, 662, 670, 826, 832, 919, 956, 1013, 1050, 1071, 1130, 1183, 1207, 1240, 1301, 1335, 1353, 1371, 1410, 1479, 1482, 1485, 2175, 2176, 3042, 3054, 3055, 3090, 3100, 3103, 3121, 3463, 3463
Zero-point energy: 88.9 kcal/mol
Entropy at 298.15 K (vibrations below 60 cm^-1 counted as 60): 429.0 J/(mol K)
Rotational constants (GHz): 1.051, 0.895, 0.550

O/N=C/CF, C2H4FNO:

9
C2H4FNO
F 0.6229 -0.3571 -2.1832
H 0.1979 1.3945 2.5765
C 0.1881 -0.8846 -0.9756
O -0.3072 1.3941 1.7604
C -0.2836 0.2176 -0.0956
H 1.0135 -1.4122 -0.5045
N 0.2678 0.3457 1.0445
H -0.6207 -1.5792 -1.2002
H -1.0787 0.8812 -0.4224

Vibrational wavenumbers, cm⁻¹: 109, 208, 323, 427, 457, 582, 901, 965, 1031, 1073, 1160, 1271, 1280, 1395, 1459, 1512, 1704, 3069, 3135, 3147, 3841
Zero-point energy: 41.5 kcal/mol
Entropy at 298.15 K (vibrations below 60 cm^-1 counted as 60): 308.4 J/(mol K)
Rotational constants (GHz): 23.878, 2.261, 2.196

O=C(Oc1cc(C(F)(F)F)c2cncnc2c1)c1nnc[nH]1, C12H6F3N5O2:

28
C12H6F3N5O2
C -0.5009 4.5417 0.9169
C 2.8480 1.3833 -1.1886
H -1.8540 -4.2796 -1.6270
N -2.0753 -5.2032 1.3967
H 2.2316 3.9632 -0.7345
F 3.3498 0.1954 -1.5213
N 0.6469 4.8030 0.2406
C -1.4603 -3.4643 0.2806
C 1.5549 1.2612 -0.4305
C 0.8784 2.4306 0.0179
C -2.2290 -5.4589 0.1185
H -1.0425 5.4095 1.2681
N -1.0181 3.3693 1.1875
F 2.6883 2.0801 -2.3212
C -0.8526 0.9995 0.9958
C -0.1741 -0.0876 0.5368
O -0.6659 -1.3475 0.8581
N -1.5837 -3.9257 1.5005
F 3.7793 2.0211 -0.4673
C 1.0388 0.0215 -0.1763
N -1.8546 -4.3950 -0.6284
C 1.3160 3.7615 -0.1951
H -1.7737 0.9006 1.5497
C -0.9765 -2.1533 -0.1714
H 1.5443 -0.8694 -0.5130
H -2.6002 -6.3802 -0.2922
C -0.3276 2.2884 0.7355
O -0.8875 -1.8648 -1.3364

Vibrational wavenumbers, cm⁻¹: 21, 29, 43, 59, 82, 94, 122, 142, 175, 189, 194, 264, 288, 323, 330, 334, 366, 421, 466, 502, 526, 532, 543, 558, 599, 626, 642, 660, 663, 690, 699, 727, 787, 791, 807, 852, 862, 893, 916, 925, 950, 953, 970, 1004, 1012, 1027, 1049, 1104, 1109, 1148, 1181, 1190, 1194, 1225, 1229, 1267, 1273, 1317, 1371, 1401, 1404, 1431, 1445, 1457, 1487, 1509, 1512, 1563, 1617, 1640, 1677, 1788, 3194, 3197, 3225, 3234, 3284, 3654
Zero-point energy: 114.4 kcal/mol
Entropy at 298.15 K (vibrations below 60 cm^-1 counted as 60): 560.1 J/(mol K)
Rotational constants (GHz): 0.541, 0.146, 0.122

CC(=O)[C@]1([Si](C)(C)C)CC[C@]2(F)CO[C@H]2C1, C12H21FO2Si:

37
C12H21FO2Si
H 1.2312 2.1378 -1.8912
C 0.7926 -1.2329 0.5606
C 0.7374 -2.3009 -3.2054
H 1.2100 -0.0669 -2.2590
H 1.4761 -1.0491 1.3856
H -3.0909 -0.2121 0.7260
C 0.2052 0.1419 0.1172
H 0.1537 2.8416 -0.6993
H -0.0163 -1.8623 0.9319
C 1.5379 -2.0308 -0.5359
H 0.2807 -3.2143 -3.5747
H -2.1875 -1.4584 1.5866
H -3.0240 -0.1951 2.4847
H -1.5394 -0.5177 -1.0472
H -0.5500 1.0031 3.9768
C -0.6376 0.0731 -1.1967
H 0.9798 1.0481 3.0926
H 1.7469 -2.1658 -3.5970
C -1.5019 2.4716 1.3542
F -0.5688 -2.6821 -1.3049
C -2.4433 -0.3990 1.5829
H 0.1946 -0.4951 3.4227
O -0.0881 -1.1238 -3.4698
H -0.6810 3.1833 1.4452
C 0.0133 0.5473 3.1610
C 0.6048 -2.0318 -1.7074
C 0.2737 -0.6302 -2.1590
H 1.7682 -3.0341 -0.1786
C 1.3270 1.1583 0.0154
H -1.9986 2.6388 0.3972
H 1.9111 3.1112 -0.5785
O 2.3675 1.0125 0.6302
Si -0.9349 0.7019 1.5637
H -0.9316 1.0665 -1.5316
C 1.1358 2.3960 -0.8359
H -2.2237 2.7025 2.1402
H 2.4702 -1.5326 -0.8025

Vibrational wavenumbers, cm⁻¹: 37, 65, 79, 110, 130, 144, 151, 162, 175, 190, 200, 201, 214, 245, 249, 253, 266, 310, 317, 354, 373, 406, 421, 469, 498, 548, 578, 596, 638, 664, 686, 694, 697, 705, 762, 772, 788, 829, 849, 854, 865, 869, 878, 914, 955, 962, 980, 986, 1012, 1031, 1065, 1097, 1115, 1143, 1147, 1170, 1207, 1225, 1256, 1285, 1290, 1291, 1296, 1300, 1306, 1318, 1362, 1378, 1394, 1404, 1439, 1457, 1460, 1462, 1467, 1469, 1476, 1480, 1483, 1492, 1497, 1503, 1510, 1726, 2993, 3026, 3030, 3030, 3052, 3053, 3061, 3068, 3078, 3104, 3109, 3113, 3114, 3116, 3120, 3122, 3129, 3130, 3132, 3146, 3166
Zero-point energy: 195.8 kcal/mol
Entropy at 298.15 K (vibrations below 60 cm^-1 counted as 60): 562.5 J/(mol K)
Rotational constants (GHz): 0.750, 0.367, 0.335

CC(=O)[C@]1([Si](C)(C)C)CC[C@]2(F)CO[C@@H]2C1, C12H21FO2Si:

37
C12H21FO2Si
H 4.3162 -0.6942 1.6806
O -0.7663 1.6740 1.6993
C -0.1642 1.4492 0.6643
C 3.3240 -0.2580 1.8103
C 2.2069 -1.2219 1.4218
C 1.0922 -0.2660 -0.7716
H -0.3902 -1.9937 0.7171
C 0.8879 -0.9759 2.1256
H 0.7863 -1.7277 2.9090
H -3.3637 -0.8510 0.6417
H -0.8582 1.3793 -2.8979
H 0.8957 -1.1639 -1.3638
H -2.6047 1.1800 -2.9769
C 0.5433 2.5692 -0.0586
H -3.1721 0.8996 0.7296
C -1.7018 -1.6741 -1.9615
H -1.5592 -2.5256 -1.2956
H -0.9228 -1.7040 -2.7237
C -3.2370 0.0529 0.0454
H -1.2123 -0.8224 1.7458
H 1.3283 0.5258 -1.4848
C -1.7670 1.3399 -2.2952
C 2.3272 -0.5687 0.0432
F 2.5198 -2.5680 1.4500
H -4.1313 0.1745 -0.5684
H 3.2447 0.2749 2.7549
H 0.2021 3.5166 0.3484
Si -1.7263 -0.0461 -1.0409
H 0.9159 -0.0008 2.6111
H 3.0664 -1.1040 -0.5614
H 0.3683 2.5388 -1.1324
C -0.1561 0.0568 0.0666
H -1.9070 2.3131 -1.8243
H -2.6594 -1.8107 -2.4679
H 1.6155 2.4631 0.1070
C -0.3044 -1.0040 1.1748
O 2.9632 0.5728 0.6786

Vibrational wavenumbers, cm⁻¹: 31, 65, 87, 111, 134, 150, 155, 160, 176, 188, 194, 200, 206, 229, 244, 248, 258, 288, 306, 360, 362, 386, 420, 461, 504, 534, 569, 633, 646, 653, 685, 694, 701, 704, 754, 759, 772, 808, 855, 863, 865, 881, 900, 927, 961, 976, 982, 988, 1028, 1062, 1080, 1081, 1114, 1146, 1161, 1187, 1216, 1250, 1269, 1288, 1289, 1291, 1297, 1300, 1332, 1356, 1376, 1376, 1391, 1402, 1423, 1458, 1460, 1461, 1464, 1469, 1476, 1478, 1483, 1488, 1490, 1493, 1522, 1725, 3020, 3026, 3028, 3029, 3033, 3040, 3047, 3052, 3060, 3085, 3104, 3107, 3110, 3111, 3116, 3117, 3119, 3122, 3128, 3132, 3159
Zero-point energy: 195.8 kcal/mol
Entropy at 298.15 K (vibrations below 60 cm^-1 counted as 60): 563.4 J/(mol K)
Rotational constants (GHz): 0.779, 0.359, 0.325